## Enthalpies of isomers, computed (gas phase, 298.15 K)

### C21H27N3 (±4 kJ/mol)

| isomer | enthalpy above the lowest of these (kJ/mol) |
| --- | --- |
| c1cc2ncnc(CC[C@@H]3CC[C@H]4[C@@H]3C[C@H]3CCCC[C@@H]34)c2cn1 | 0 |
| NC[C@@]1(/C=N/c2cccc3ccccc23)CC[C@H]2CCCN[C@@H]2C1 | 37 |
| C#Cc1cnc2nc(C(C)C)n(CC[C@@H]3CCCC[C@@H]3C=C)c2c1 | 204 |

### C13H10ClN5O2 (±4 kJ/mol)

| isomer | enthalpy above the lowest of these (kJ/mol) |
| --- | --- |
| CCc1c(Cl)cc(C#N)n1C(=O)Nc1cncnc1C=O | 0 |
| COC(=O)Nc1nnc(Cl)c(Nc2ccccc2)c1C#N | 36 |

### C7H11Cl (±1.5 kJ/mol)

| isomer | enthalpy above the lowest of these (kJ/mol) |
| --- | --- |
| C[C@@H]1CCC=C[C@H]1Cl | 0 |
| CCC1=CCC[C@@H]1Cl | 7 |
| ClC[C@@H]1CC=CCC1 | 9 |
| ClC[C@@H]1C=CCCC1 | 12 |
| ClC[C@@H]1[C@H]2CCC[C@@H]12 | 52 |
| CC(C)[C@@H]1C=C(Cl)C1 | 108 |
| CC/C=C(\Cl)C1CC1 | 112 |
| CC[C@@H]1C=C(CCl)C1 | 118 |

### C5H11NOS (±0.8 kJ/mol)

| isomer | enthalpy above the lowest of these (kJ/mol) |
| --- | --- |
| C=C[C@@H](CN)[S@@](C)=O | 0 |
| C=C[C@@H](CN)[S@](C)=O | 2 |

### C12H16O2 (±1 kJ/mol)

| isomer | enthalpy above the lowest of these (kJ/mol) |
| --- | --- |
| COC/C(C)=C/c1ccc(OC)cc1 | 0 |
| COC/C(C)=C\c1ccc(OC)cc1 | 1 |

### C12H24NO3PS (±1.2 kJ/mol)

| isomer | enthalpy above the lowest of these (kJ/mol) |
| --- | --- |
| CC[P@@](C)[C@@]12CCC[C@H](S(C)(=O)=O)[C@@H]1C[C@H](O)N2 | 0 |
| CC[P@@](C)[C@]12CCC[C@@H](S(C)(=O)=O)[C@@H]1C[C@@H](O)N2 | 11 |
| CC[P@@](C)[C@]12CCC[C@@H](S(C)(=O)=O)[C@@H]1C[C@H](O)N2 | 19 |
| CC[P@@](C)[C@@]12CCC[C@@H](S(C)(=O)=O)[C@H]1C[C@H](O)N2 | 40 |

### C6H8O5 (±0.9 kJ/mol)

| isomer | enthalpy above the lowest of these (kJ/mol) |
| --- | --- |
| CC(=O)O[C@@H]1C[C@@H](O)C(=O)O1 | 0 |
| CC(=O)O[C@@H]1C[C@H](O)C(=O)O1 | 5 |

### C5H8N4O2 (±2 kJ/mol)

| isomer | enthalpy above the lowest of these (kJ/mol) |
| --- | --- |
| NC(=O)c1ncn(CCO)n1 | 0 |
| CC(C)n1nnc(C(=O)O)n1 | 75 |
| COc1nn[nH]c1NC(C)=O | 112 |
| CN(C)c1onnc1/C=N/O | 372 |
| N#CN1CCN([N+](=O)[O-])CC1 | 400 |